Distorted molecules: calculated positions (Å), displacements from the relaxed shape (Å), forces (kcal/mol/Å, ±0.2) and work on the way back, half of force times distance (kcal/mol); atoms in the order of the SMILES, hydrogens last

C=C[C@H](OC(=O)Cc1ccncc1)C(N)=O

atom x y z dx dy dz Fx Fy Fz work
C1 -3.117 -0.752 -1.613 0.122 0.067 -0.025 -215.2 -60.8 50.0 15.8
C2 -2.360 -0.142 -2.370 0.005 -0.001 -0.043 109.7 136.3 -139.6 -3.2
C3 -0.832 -0.075 -2.107 0.058 0.017 -0.031 -52.7 0.1 22.3 1.9
O4 -0.638 -0.672 -0.904 -0.050 0.104 -0.047 31.7 -65.5 69.7 5.8
C5 0.651 -1.447 -0.764 0.045 -0.038 0.035 -531.1 59.3 560.7 3.3
O6 1.339 -1.440 -1.477 -0.029 0.072 0.243 538.8 -14.5 -587.4 79.7
C7 0.908 -1.831 0.692 0.051 0.073 0.086 -111.0 -68.6 -24.4 6.4
C8 1.136 -0.652 1.541 0.017 0.061 0.050 5.3 -141.7 -101.4 6.8
C9 2.262 -0.053 1.442 -0.105 0.044 -0.063 181.8 122.7 60.4 8.7
C10 2.482 1.190 2.371 -0.060 0.135 0.108 4.7 -79.2 -90.2 10.4
N11 1.452 1.706 3.005 -0.123 0.088 0.012 51.8 -16.4 -0.7 3.9
C12 0.400 0.877 2.985 0.015 -0.138 0.002 -56.2 93.2 60.1 6.8
C13 0.196 -0.295 2.327 0.088 -0.158 0.072 -86.4 103.2 95.4 8.5
C14 -0.370 1.347 -2.023 0.063 -0.021 0.008 -19.5 -75.7 64.5 -0.4
N15 0.061 1.722 -0.805 0.065 -0.101 0.031 59.2 200.2 -91.5 9.6
O16 -0.587 2.014 -2.945 -0.098 -0.024 0.097 0.6 91.9 -95.5 5.8
H17 -4.392 -0.747 -1.799 -0.102 0.055 0.031 89.1 0.7 8.8 4.4
H18 -2.866 -1.321 -0.781 0.058 0.079 -0.047 16.2 -17.0 27.9 0.9
H19 -2.637 0.565 -3.298 0.044 0.118 -0.120 6.7 -43.7 51.5 5.5
H20 -0.431 -0.664 -2.856 -0.089 -0.108 0.040 34.1 -12.7 -43.4 1.7
H21 -0.062 -2.516 0.961 -0.045 -0.065 0.004 50.3 43.6 0.3 2.5
H22 1.673 -2.542 0.584 -0.044 0.025 0.009 33.3 -13.7 8.3 0.9
H23 3.232 -0.428 0.957 0.046 0.067 0.035 -45.4 11.5 8.8 0.5
H24 3.519 1.547 2.245 0.017 -0.005 -0.036 -20.7 15.9 17.1 0.5
H25 -0.385 1.498 3.556 0.003 0.020 -0.026 7.8 -46.8 -21.5 0.2
H26 -0.824 -0.446 2.274 0.059 0.124 -0.004 -39.9 -40.6 -3.4 3.7
H27 -0.028 1.302 0.007 0.026 0.042 0.015 -13.7 -63.7 97.9 0.8
H28 0.340 2.927 -0.748 0.082 0.138 0.019 -29.5 -117.8 -4.9 9.4

Sum of the work: 200.7 kcal/mol. Energy above the relaxed shape: 195.9 kcal/mol

C=C/C=C(\Cc1ccccc1)C(=O)c1cccs1

atom x y z dx dy dz Fx Fy Fz work
C1 -0.586 -2.258 3.529 0.000 0.000 0.000 -0.4 -0.1 0.0 0.0
C2 -0.851 -1.208 2.739 0.000 0.000 0.000 -0.1 0.4 -0.1 0.0
C3 0.189 -0.490 2.027 0.000 0.000 0.000 0.0 0.2 -0.2 0.0
C4 0.015 0.575 1.218 0.000 0.000 0.000 0.4 -0.8 0.2 0.0
C5 -1.303 1.229 0.903 0.000 0.000 0.000 -0.6 -0.1 -0.1 0.0
C6 -1.696 0.958 -0.530 0.000 0.000 0.000 0.1 0.4 -0.4 0.0
C7 -2.285 -0.258 -0.879 0.000 0.000 0.000 -0.3 0.0 0.1 0.0
C8 -2.618 -0.531 -2.201 0.000 0.000 0.000 -0.1 -0.2 0.0 0.0
C9 -2.356 0.408 -3.193 0.000 0.000 0.000 0.4 0.5 0.8 0.0
C10 -1.762 1.619 -2.855 0.000 0.000 0.000 -0.1 -0.3 -0.5 0.0
C11 -1.433 1.892 -1.531 0.000 0.000 0.000 -0.2 -0.5 0.5 0.0
C12 1.195 1.253 0.607 0.000 0.000 0.000 0.3 3.1 0.0 0.0
O13 1.203 2.468 0.474 0.000 0.000 0.000 -0.3 -1.4 0.0 0.0
C14 2.338 0.450 0.144 0.000 0.000 0.000 11.4 -0.4 -3.8 0.0
C15 2.412 -0.885 -0.176 0.000 0.000 0.000 13.8 0.3 -4.4 0.0
C16 3.681 -1.253 -0.683 0.000 0.000 0.000 50.9 31.1 -9.9 0.0
C17 4.663 -0.187 -0.776 0.122 0.000 -0.040 -245.3 -17.4 76.3 16.5
S18 3.816 1.259 -0.197 0.000 0.000 0.000 22.9 -11.6 -9.6 0.0
H19 0.427 -2.609 3.670 0.000 0.000 0.000 0.3 -0.1 0.0 0.0
H20 -1.374 -2.784 4.047 0.000 0.000 0.000 0.1 0.0 0.1 0.0
H21 -1.877 -0.884 2.621 0.000 0.000 0.000 0.2 -0.2 0.0 0.0
H22 1.199 -0.849 2.188 0.000 0.000 0.000 0.1 -0.2 0.1 0.0
H23 -2.080 0.875 1.577 0.000 0.000 0.000 0.5 0.0 -0.2 0.0
H24 -1.191 2.302 1.053 0.000 0.000 0.000 0.0 0.1 0.1 0.0
H25 -2.486 -0.994 -0.110 0.000 0.000 0.000 0.0 0.1 -0.1 0.0
H26 -3.081 -1.474 -2.456 0.000 0.000 0.000 0.1 0.2 0.2 0.0
H27 -2.613 0.198 -4.221 0.000 0.000 0.000 -0.1 -0.1 -0.5 0.0
H28 -1.553 2.352 -3.621 0.000 0.000 0.000 -0.1 0.0 0.0 0.0
H29 -0.962 2.829 -1.268 0.000 0.000 0.000 0.0 0.1 0.0 0.0
H30 1.577 -1.561 -0.076 0.000 0.000 0.000 1.4 -0.8 -0.8 0.0
H31 3.945 -2.251 -0.996 0.000 0.000 0.000 -2.8 -2.7 0.2 0.0
H32 5.565 -0.186 -1.069 0.000 0.000 0.000 147.3 0.2 -47.8 0.0

Sum of the work: 16.5 kcal/mol. Energy above the relaxed shape: 15.6 kcal/mol